**Calculated isomers of C10H5ClN4 (isolated molecules, 298.15 K, from a machine-learned potential, ±0.2 kcal/mol)**

isomer: ΔH relative to the lowest isomer listed (kcal/mol)
N#Cc1nnnc2c(/C=C\Cl)cccc12: 0.4
N#Cc1nnnc2c(/C=C/Cl)cccc12: 0.0